**Computed conformers (gas phase, atoms numbered as in the SMILES, hydrogens last, from a machine-learned potential, ±0.1 kcal/mol)**

FC(F)(F)[C@@H]1CC[C@H]2CCCCC[C@H]2C1

| conformer | shape | relative energy (kcal/mol) |
| --- | --- | --- |
| 1 | F1-C2-C5-C6 -58°; C2 on C5 equatorial; C9 on C8 equatorial; C13 on C14 axial | 0.00 |
| 2 | F1-C2-C5-C6 -58°; C2 on C5 axial; C9 on C8 axial; C13 on C14 equatorial | 1.19 |
| 3 | F1-C2-C5-C6 66° | 3.33 |
| 4 | F1-C2-C5-C6 178° | 3.94 |
| 5 | F1-C2-C5-C6 -62° | 4.72 |

Cc1ccccc1NS(=O)(=O)c1nnc(S(C)(=O)=O)nc1N

| conformer | shape | relative energy (kcal/mol) |
| --- | --- | --- |
| 1 | C6-C7-N8-S9 55°; C7-N8-S9-O10 167°; N8-S9-C12-N13 45°; N14-C15-S16-C17 4°; N20-C21-N22-H34 -2°; hydrogen bond N22-H···O11 1.99 Å | 0.00 |
| 2 | C6-C7-N8-S9 95°; C7-N8-S9-O10 49°; N8-S9-C12-N13 -47°; N14-C15-S16-C17 -6°; N20-C21-N22-H34 3°; hydrogen bond N22-H···O10 1.99 Å | 0.70 |
| 3 | C6-C7-N8-S9 95°; C7-N8-S9-O10 48°; N8-S9-C12-N13 -44°; N14-C15-S16-C17 -5°; N20-C21-N22-H34 173°; hydrogen bond N22-H···O10 1.99 Å | 0.71 |

CC(=O)N[C@@]1(C(N)=O)[C@@H]2CCN[C@@]21C#N

| conformer | shape | relative energy (kcal/mol) |
| --- | --- | --- |
| 1 | C1-C2-N4-C5 -173°; C2-N4-C5-C6 -83°; N4-C5-C6-N7 65°; C5-C6-N7-H20 -175°; hydrogen bond N7-H···O3 1.95 Å; hydrogen bond N12-H···O8 2.08 Å | 0.00 |
| 2 | C1-C2-N4-C5 161°; C2-N4-C5-C6 75°; N4-C5-C6-N7 20°; C5-C6-N7-H20 -18°; hydrogen bond N12-H···O8 2.18 Å | 3.72 |
| 3 | C1-C2-N4-C5 179°; C2-N4-C5-C6 77°; N4-C5-C6-N7 -68°; C5-C6-N7-H20 176°; hydrogen bond N7-H···O3 1.95 Å | 4.44 |
| 4 | C1-C2-N4-C5 5°; C2-N4-C5-C6 -86°; N4-C5-C6-N7 -5°; C5-C6-N7-H20 -176° | 5.60 |
| 5 | C1-C2-N4-C5 1°; C2-N4-C5-C6 73°; N4-C5-C6-N7 18°; C5-C6-N7-H20 179°; hydrogen bond N12-H···O8 2.14 Å | 5.71 |